## Isomers (calculated, gas phase, 298.15 K, ±1.3 kJ/mol)

### C11H17NO

isomer,relative enthalpy (kJ/mol)
C=C[C@@H](N/C=C/CC(C)=O)C(=C)C,12
C=C[C@@H](N/C=C\CC(C)=O)C(=C)C,0

### C5H11NO3S

isomer,relative enthalpy (kJ/mol)
C[S@@](=O)CC(=O)C[C@H](N)O,85
CO[C@@H](N)C(=O)OCSC,75
NS(=O)(=O)[C@@H]1CCCCO1,58
CSCOCOCC(N)=O,54
CC[C@@H](N[S@](C)=O)C(=O)O,30
CCNC(=O)CS(C)(=O)=O,0

### C13H20N4O2S2

isomer,relative enthalpy (kJ/mol)
CC(=O)[C@@]1(C)SC[C@@H]([C@H](C)CN)[C@H]1NC(=O)c1cnns1,16
CC(=O)[C@@]1(C)SC[C@@H]([C@H](C)CN)[C@@H]1NC(=O)c1cnns1,15
CC(=O)[C@@]1(C)SC[C@@H]([C@@H](C)CN)[C@H]1NC(=O)c1cnns1,9
CC(=O)[C@@]1(C)SC[C@@H]([C@@H](C)CN)[C@@H]1NC(=O)c1cnns1,0